Conformers, computed (gas phase, atoms numbered as in the SMILES, hydrogens last, ±0.1 kcal/mol)

**C[S@@](=O)NC(=O)NC(N)=O**

conformer,shape,energy above the lowest (kcal/mol)
1,C1-S2-N4-C5 164°; S2-N4-C5-O6 -16°; N4-C5-N7-C8 -5°; C5-N7-C8-N9 -179°; N7-C8-N9-H16 22°; hydrogen bond N4-H···O10 1.86 Å,0.00
2,C1-S2-N4-C5 86°; S2-N4-C5-O6 -22°; N4-C5-N7-C8 176°; C5-N7-C8-N9 2°; N7-C8-N9-H16 179°; hydrogen bond N9-H···O6 1.93 Å,0.64
3,C1-S2-N4-C5 174°; S2-N4-C5-O6 -148°; N4-C5-N7-C8 -178°; C5-N7-C8-N9 5°; N7-C8-N9-H16 -10°; hydrogen bond N7-H···O3 2.19 Å; hydrogen bond N9-H···O6 1.93 Å,0.64
4,C1-S2-N4-C5 81°; S2-N4-C5-O6 -16°; N4-C5-N7-C8 -4°; C5-N7-C8-N9 -179°; N7-C8-N9-H16 23°; hydrogen bond N4-H···O10 1.91 Å,0.85

**CC(=O)[C@@H](O)CC(=O)CCCl**

conformer,shape,energy above the lowest (kcal/mol)
1,C1-C2-C4-O5 -177°; C2-C4-O5-H16 -7°; C2-C4-C6-C7 -61°; C4-C6-C7-O8 72°; C6-C7-C9-C10 178°; hydrogen bond O5-H···O3 1.96 Å,0.00
2,C1-C2-C4-O5 38°; C2-C4-O5-H16 73°; C2-C4-C6-C7 -59°; C4-C6-C7-O8 -32°; C6-C7-C9-C10 175°; hydrogen bond O5-H···O8 2.02 Å,0.01
3,C1-C2-C4-O5 -178°; C2-C4-O5-H16 -1°; C2-C4-C6-C7 -58°; C4-C6-C7-O8 89°; C6-C7-C9-C10 160°; hydrogen bond O5-H···O3 1.96 Å,0.78
4,C1-C2-C4-O5 33°; C2-C4-O5-H16 72°; C2-C4-C6-C7 -60°; C4-C6-C7-O8 -26°; C6-C7-C9-C10 43°; hydrogen bond O5-H···O8 2.02 Å,0.93
5,C1-C2-C4-O5 30°; C2-C4-O5-H16 72°; C2-C4-C6-C7 -60°; C4-C6-C7-O8 -28°; C6-C7-C9-C10 -176°; hydrogen bond O5-H···O8 2.02 Å,1.33

**C=CC[C@@H]1CC[C@@H]1CC(C)=O**

conformer,shape,energy above the lowest (kcal/mol)
1,C1-C2-C3-C4 -134°; C2-C3-C4-C5 177°; C6-C7-C8-C9 -179°; C7-C8-C9-C10 173°,0.00
2,C1-C2-C3-C4 117°; C2-C3-C4-C5 -74°; C6-C7-C8-C9 -175°; C7-C8-C9-C10 -178°,0.41
3,C1-C2-C3-C4 116°; C2-C3-C4-C5 -75°; C6-C7-C8-C9 71°; C7-C8-C9-C10 -177°,1.08
4,C1-C2-C3-C4 -2°; C2-C3-C4-C5 -75°; C6-C7-C8-C9 -176°; C7-C8-C9-C10 180°,1.08
5,C1-C2-C3-C4 116°; C2-C3-C4-C5 -75°; C6-C7-C8-C9 -175°; C7-C8-C9-C10 -65°,1.36

**C=CC[C@@H]1CC[C@H]1CC(C)=O**

conformer,shape,energy above the lowest (kcal/mol)
1,C1-C2-C3-C4 -116°; C2-C3-C4-C5 174°; C6-C7-C8-C9 -71°; C7-C8-C9-C10 178°,0.00
2,C1-C2-C3-C4 116°; C2-C3-C4-C5 -67°; C6-C7-C8-C9 179°; C7-C8-C9-C10 -173°,0.31
3,C1-C2-C3-C4 116°; C2-C3-C4-C5 -70°; C6-C7-C8-C9 -71°; C7-C8-C9-C10 170°,0.48
4,C1-C2-C3-C4 -122°; C2-C3-C4-C5 171°; C6-C7-C8-C9 173°; C7-C8-C9-C10 78°,0.56
5,C1-C2-C3-C4 -118°; C2-C3-C4-C5 -68°; C6-C7-C8-C9 -70°; C7-C8-C9-C10 177°,0.61

**CO[C@@H]1CCCC[C@@H]1C(C)(C)C**

conformer,shape,energy above the lowest (kcal/mol)
1,C1-O2-C3-C4 -73°; C7-C8-C9-C10 -44°; O2 on C3 axial; C9 on C8 equatorial,0.00
2,C1-O2-C3-C4 -68°; C7-C8-C9-C10 73°,5.74
3,C1-O2-C3-C4 -70°; C7-C8-C9-C10 33°; O2 on C3 equatorial; C9 on C8 axial,6.04
4,C1-O2-C3-C4 -79°; C7-C8-C9-C10 -168°; O2 on C3 equatorial; C9 on C8 axial,7.71

**CO[C@@H]1CCCC[C@H]1C(C)(C)C**

conformer,shape,energy above the lowest (kcal/mol)
1,C1-O2-C3-C4 -79°; C7-C8-C9-C10 -38°; O2 on C3 equatorial; C9 on C8 equatorial,0.00
2,C1-O2-C3-C4 52°; C7-C8-C9-C10 -42°; O2 on C3 equatorial; C9 on C8 equatorial,1.51
3,C1-O2-C3-C4 -81°; C7-C8-C9-C10 53°,2.87
4,C1-O2-C3-C4 -69°; C7-C8-C9-C10 -39°; O2 on C3 axial; C9 on C8 axial,3.32
5,C1-O2-C3-C4 -83°; C7-C8-C9-C10 -69°,4.49